Geometry (computed, isolated molecules, Å, at the energy minimum)

18
C4H10F2N2
H 2.190 0.050 1.989
N 1.985 -0.785 1.455
C 0.560 -0.845 1.138
H -1.053 1.282 -2.151
F -2.952 1.134 -1.560
H -0.088 -0.638 1.998
C -1.634 1.244 -1.234
H 0.506 1.142 0.368
H 1.983 -0.160 -0.961
H -1.845 0.222 0.597
C 0.241 0.140 0.017
H 0.754 -1.010 -1.577
N 1.002 -0.099 -1.205
C -1.244 0.126 -0.308
H -1.509 -0.818 -0.789
F -1.486 2.441 -0.597
H 2.260 -1.570 2.028
H 0.332 -1.855 0.792
SMILES: NC[C@@H](N)CC(F)F

13
C4H5NO2Si
C 1.513 0.802 0.618
O -0.897 -0.118 1.733
H -2.646 -0.134 -1.555
C 0.434 0.141 -0.217
H 1.810 0.115 1.411
O 0.504 -0.062 -1.403
C -0.830 -0.295 0.533
C 2.669 1.197 -0.174
N 3.590 1.514 -0.796
H -3.313 -1.400 0.406
Si -2.221 -1.101 -0.531
H 1.082 1.668 1.122
H -1.694 -2.327 -1.148
SMILES: N#CCC(=O)C(=O)[SiH3]

44
C16H22N2O3S
H 0.441 4.124 1.322
C 1.161 -3.743 -1.413
H 0.141 -1.045 1.212
C 0.779 1.429 2.347
H 1.495 1.970 1.725
O 0.929 1.110 -1.451
H -0.596 5.189 2.260
H -0.515 1.840 4.004
H 1.294 0.526 2.679
C -0.305 4.146 2.129
H 1.378 -7.184 -3.613
S 1.202 0.036 -0.531
C 1.089 -1.479 -1.466
H 1.124 4.153 3.563
H 1.903 -6.354 -2.053
H -2.925 -0.101 -1.165
H -1.449 0.765 -1.628
C 0.406 2.255 3.583
H 1.171 2.123 4.347
H -3.101 1.217 0.896
H 0.706 -2.670 -4.583
H -2.098 3.017 2.540
C 0.973 -5.124 -3.506
H 1.233 -4.639 -0.812
C -0.191 -0.188 0.625
C 0.851 -2.645 -3.511
C -1.513 3.335 1.671
C 1.439 -6.280 -3.027
C -2.042 0.406 -0.785
O 2.427 0.031 0.212
O -1.317 -0.617 -0.089
C 1.001 -3.836 -2.803
C -2.405 1.559 0.125
H 0.781 -0.482 -3.335
C 0.892 -1.432 -2.835
H -2.914 2.325 -0.464
H -1.180 0.616 2.263
N 0.237 3.695 3.408
H 0.549 -5.101 -4.503
H -0.491 2.501 -0.001
N 1.215 -2.594 -0.750
C -0.453 1.012 1.541
C -1.159 2.142 0.787
H -2.162 3.991 1.086
SMILES: C=Cc1ccc(S(=O)(=O)[C@@H]2OCC[C@H]3CCNCC[C@@H]32)nc1

23
C9H13Cl
H -3.598 -2.055 0.888
C -2.527 -2.257 0.972
C 2.546 2.772 -1.228
H -2.009 -0.318 1.890
C -0.845 -0.571 0.171
H 1.255 2.932 0.395
H 1.072 0.417 -1.423
C -0.114 0.672 0.282
C -1.782 -0.965 1.046
H -0.605 -1.211 -0.673
H 4.191 1.999 -2.356
H -1.227 -3.391 2.283
Cl 2.754 2.978 -3.918
H -2.233 -2.793 0.068
H 2.981 3.739 -1.009
H -0.356 1.315 1.123
C -2.281 -3.128 2.203
C 0.841 1.064 -0.585
H 2.696 1.073 -2.545
H -2.862 -4.048 2.154
H -2.564 -2.600 3.113
C 1.558 2.313 -0.442
C 3.108 2.065 -2.407
SMILES: CC/C=C/C=C/C=C\CCl

31
C11H16O3S
H 1.102 0.073 3.267
H 2.638 -0.659 0.332
C -3.488 0.069 0.543
H -4.258 -0.654 0.321
O 1.170 -2.378 1.199
C 0.325 -1.644 1.647
C 0.146 -0.170 1.299
H 1.537 0.605 -3.018
O -1.235 0.134 1.482
H -1.898 -1.450 0.247
S 2.447 1.319 1.669
H 0.243 1.491 2.658
C 0.891 0.664 2.377
C 2.239 0.342 0.163
C 0.629 -0.518 -1.353
H 3.778 0.734 -1.350
O -2.734 -0.115 -1.839
C -2.572 0.474 -0.583
C 2.709 0.856 -1.184
H -0.311 -0.346 -1.869
H 0.728 -1.587 -1.173
H 2.468 1.916 -1.272
C 0.736 0.255 -0.038
H -3.728 0.817 1.283
H 2.432 -0.826 -2.554
H -3.548 0.219 -2.223
C 1.852 0.008 -2.164
H -2.205 1.493 -0.578
C -2.073 -0.411 0.506
H -0.403 -1.993 2.404
H 0.383 1.281 -0.198
SMILES: O=C[C@@]1(O[C@H]2C[C@@H]2O)CS[C@@H]2CCC[C@H]21